Computed proton affinities of CN=CCc1cccs1 (isolated molecules, 298.15 K, from a machine-learned potential, ±0.5 kcal/mol)

ion formed: atom, proton affinity (kcal/mol)
- C[NH+]=CCc1cccs1: N, 227.7